**Bond dissociation enthalpies, calculated (gas phase, 298.15 K, from a machine-learned potential, ±0.5 kcal/mol)**

**NCO[SiH2]CF**

bond,radicals formed,bond dissociation enthalpy (kcal/mol)
O-Si,NC[O] + FC[SiH2],114.9
C-F,[CH2][SiH2]OCN + [F] (fluorine atom),104.1
N-H,[NH]CO[SiH2]CF + [H] (hydrogen atom),101.9
C-O,[CH2]N + [O][SiH2]CF,95.8
C-H,N[CH]O[SiH2]CF + [H] (hydrogen atom),94.8
C-H,NCO[SiH2][CH]F + [H] (hydrogen atom),94.6
Si-H,NCO[SiH]CF + [H] (hydrogen atom),93.9
C-N,[NH2] (amino radical) + [CH2]O[SiH2]CF,89.7
C-Si,NCO[SiH2] + [CH2]F,85.3

**C#Cc1cnc(C(C)(C)C)nc1**

bond,radicals formed,bond dissociation enthalpy (kcal/mol)
C-C,[C]#C + CC(C)(C)c1nc[c]cn1,140.8
C-H,[C]#Cc1cnc(C(C)(C)C)nc1 + [H] (hydrogen atom),131.6
C-H,C#Cc1[c]nc(C(C)(C)C)nc1 + [H] (hydrogen atom),106.4
C-H,C#Cc1cnc(C([CH2])(C)C)nc1 + [H] (hydrogen atom),102.2
C-C,C#Cc1cn[c]nc1 + C[C](C)C (tert-butyl radical),99.4
C-C,C#Cc1cnc([C](C)C)nc1 + [CH3] (methyl radical),74.1

**C=CCC1COC(=O)C1**

bond,radicals formed,bond dissociation enthalpy (kcal/mol)
C-H,[CH]=CCC1COC(=O)C1 + [H] (hydrogen atom),111.4
C-H,C=[C]CC1COC(=O)C1 + [H] (hydrogen atom),108.0
C-C,[CH]=C (vinyl radical) + [CH2]C1COC(=O)C1,101.5
C-H,C=CC[C]1COC(=O)C1 + [H] (hydrogen atom),97.6
C-H,C=CCC1[CH]OC(=O)C1 + [H] (hydrogen atom),97.2
C-H,C=CCC1[CH]C(=O)OC1 + [H] (hydrogen atom),95.8
C-H,C=C[CH]C1COC(=O)C1 + [H] (hydrogen atom),86.5
C-C,[CH2]C=C (allyl radical) + O=C1C[CH]CO1,74.0